Computed isomers (gas phase, 298.15 K)

C13H18N6O4 (±1.4 kJ/mol):

isomer: ΔH relative to the lowest isomer listed (kJ/mol)
NN[C@@]1(C(=O)O[C@@]2([N+](=O)[O-])CCNc3cnccc32)CCNC1: 6.1
NN[C@@]1(C(=O)O[C@]2([N+](=O)[O-])CCNc3cnccc32)CCNC1: 0.0

C12H14O (±1 kJ/mol):

C/C(=C\C1CC1)Oc1ccccc1: 8.7
C/C(=C/C1CC1)Oc1ccccc1: 0.0

C11H12O4 (±3 kJ/mol):

CC(=O)OOC(=O)CCc1ccccc1: 254.8
O=C(C[C@@H]1CO1)OCOc1ccccc1: 223.0
COc1ccc(CC(=O)OCC=O)cc1: 150.0
COc1ccc(COC(=O)CC=O)cc1: 145.3
CC(=O)CC(=O)OCOc1ccccc1: 102.3
COC(=O)COC(=O)Cc1ccccc1: 56.3
COC(=O)CC(=O)OCc1ccccc1: 54.7
CC(=O)OCC(=O)OCc1ccccc1: 45.8
CC(=O)OCOC(=O)Cc1ccccc1: 26.5
Cc1ccc(CC(=O)OCC(=O)O)cc1: 7.2
O=C(O)CC(=O)OCCc1ccccc1: 3.8
O=C(O)CCOC(=O)Cc1ccccc1: 0.0

C6H11NO3 (±0.8 kJ/mol):

CC/C(COC(C)=O)=N/O: 0.3
CC/C(COC(C)=O)=N\O: 0.0

C8H9NO2Si (±2 kJ/mol):

O=[N+]([O-])/C=C/c1cccc([SiH3])c1: 528.3
O=[N+]([O-])c1cccc(/C=C/[SiH3])c1: 521.7
O=[N+]([O-])c1ccc(/C=C/[SiH3])cc1: 521.5
N#Cc1ccc(CO[SiH2]O)cc1: 0.0

C15H27N3 (±1.2 kJ/mol):

CN(C)[C@@]12CCCCC[C@@](C#N)(N(C)C)[C@H]1CC2: 21.8
CN(C)[C@@]12CCCCC[C@](C#N)(N(C)C)[C@@H]1CC2: 11.7
CN(C)[C@@]12CCCCC[C@@](C#N)(N(C)C)[C@@H]1CC2: 6.5
CN(C)[C@@]12CCCCC[C@](C#N)(N(C)C)[C@H]1CC2: 0.0

C8H17OP (±0.8 kJ/mol):

CP(C)[C@H]1C[C@H](CCO)C1: 0.8
CP(C)[C@H]1C[C@@H](CCO)C1: 0.0

C11H10F4 (±1 kJ/mol):

Fc1ccc([C@@H]2CC[C@@H]2C(F)(F)F)cc1: 10.6
Fc1ccc([C@@H]2CC[C@H]2C(F)(F)F)cc1: 0.0